## Conformers, computed (gas phase, atoms numbered as in the SMILES, hydrogens last, from a machine-learned potential, ±0.004 eV)

### N#CC[C@@H](O)[C@H](O)C=O

| conformer | shape | energy above the lowest (eV) |
| --- | --- | --- |
| 1 | C2-C3-C4-O5 173°; C3-C4-O5-H13 77°; C3-C4-C6-O7 -65°; C4-C6-O7-H15 -131°; C4-C6-C8-O9 125°; hydrogen bond O5-H···O7 2.26 Å; hydrogen bond O7-H···O9 2.03 Å | 0.000 |
| 2 | C2-C3-C4-O5 60°; C3-C4-O5-H13 -66°; C3-C4-C6-O7 59°; C4-C6-O7-H15 -128°; C4-C6-C8-O9 123°; hydrogen bond O7-H···O9 2.03 Å | 0.066 |
| 3 | C2-C3-C4-O5 60°; C3-C4-O5-H13 70°; C3-C4-C6-O7 -61°; C4-C6-O7-H15 -130°; C4-C6-C8-O9 127°; hydrogen bond O7-H···O9 2.03 Å | 0.071 |
| 4 | C2-C3-C4-O5 177°; C3-C4-O5-H13 -165°; C3-C4-C6-O7 -62°; C4-C6-O7-H15 -45°; C4-C6-C8-O9 -1°; hydrogen bond O5-H···O9 2.24 Å | 0.094 |
| 5 | C2-C3-C4-O5 -75°; C3-C4-O5-H13 170°; C3-C4-C6-O7 -175°; C4-C6-O7-H15 -116°; C4-C6-C8-O9 114°; hydrogen bond O5-H···O7 2.22 Å; hydrogen bond O7-H···O9 2.05 Å | 0.105 |

16
N#CC[C@@H](O)[C@H](O)C=O conformer 1, 0.000 eV
N -0.9349 -3.1192 0.8705
C -0.2839 -2.4486 0.1902
C 0.5282 -1.5404 -0.6155
C 0.7213 -0.1918 0.0888
O 1.6272 0.6055 -0.6318
C -0.6074 0.5427 0.2473
O -1.0930 0.8681 -1.0292
C -0.4204 1.7981 1.0642
O -0.7701 2.8739 0.6448
H 0.0408 -1.3807 -1.5769
H 1.5045 -1.9866 -0.7931
H 1.1598 -0.3617 1.0732
H 1.1416 0.9563 -1.3873
H -1.3132 -0.1021 0.7870
H -1.3371 1.8041 -0.9907
H 0.0364 1.6824 2.0584

16
N#CC[C@@H](O)[C@H](O)C=O conformer 2, 0.066 eV
N -1.5618 -2.8926 1.5576
C -1.2436 -2.0979 0.7801
C -0.7840 -1.0415 -0.1173
C -0.2239 0.1195 0.7081
O 0.8713 -0.2789 1.5049
C 0.2932 1.2411 -0.1915
O -0.7424 1.7140 -1.0017
C 1.4608 0.7809 -1.0355
O 1.4191 0.8655 -2.2415
H -1.6121 -0.6901 -0.7298
H -0.0149 -1.4500 -0.7737
H -1.0296 0.5305 1.3215
H 0.5652 -0.9056 2.1660
H 0.6714 2.0304 0.4690
H -0.4044 1.6924 -1.9079
H 2.3359 0.3823 -0.5084

16
N#CC[C@@H](O)[C@H](O)C=O conformer 3, 0.071 eV
N -3.5752 1.2788 -0.7901
C -2.4420 1.2704 -0.5645
C -1.0154 1.2623 -0.2499
C -0.5279 -0.1373 0.1300
O -0.7362 -1.0632 -0.9076
C 0.9514 -0.0906 0.4986
O 1.6890 0.3504 -0.6096
C 1.4243 -1.4640 0.9175
O 2.3870 -1.9739 0.3994
H -0.4514 1.6159 -1.1126
H -0.8369 1.9588 0.5701
H -1.1013 -0.5021 0.9839
H -0.1268 -0.8352 -1.6179
H 1.0910 0.5819 1.3559
H 2.4111 -0.2851 -0.7189
H 0.8592 -1.9672 1.7158

16
N#CC[C@@H](O)[C@H](O)C=O conformer 4, 0.094 eV
N -2.4873 -0.3769 2.2705
C -1.7380 0.3171 1.7293
C -0.7807 1.1479 1.0035
C -0.3392 0.4743 -0.2906
O 0.5225 1.3973 -0.9345
C 0.4131 -0.8231 -0.0296
O 1.5978 -0.6010 0.7108
C 0.7997 -1.5017 -1.3316
O 0.5189 -1.0655 -2.4242
H 0.0870 1.3280 1.6367
H -1.2371 2.1066 0.7669
H -1.2123 0.2603 -0.9107
H 0.6177 1.0941 -1.8435
H -0.2017 -1.5117 0.5551
H 2.0270 0.1637 0.3091
H 1.4126 -2.4093 -1.2172

### N#CC[C@@H](O)[C@@H](O)CBr

| conformer | shape | energy above the lowest (eV) |
| --- | --- | --- |
| 1 | C2-C3-C4-O5 58°; C3-C4-O5-H13 -62°; C3-C4-C6-O7 57°; C4-C6-O7-H15 173°; C4-C6-C8-Br9 -179° | 0.000 |
| 2 | C2-C3-C4-O5 60°; C3-C4-O5-H13 -64°; C3-C4-C6-O7 56°; C4-C6-O7-H15 81°; C4-C6-C8-Br9 -68° | 0.003 |
| 3 | C2-C3-C4-O5 -177°; C3-C4-O5-H13 174°; C3-C4-C6-O7 -175°; C4-C6-O7-H15 173°; C4-C6-C8-Br9 -173°; hydrogen bond O5-H···O7 2.20 Å | 0.020 |
| 4 | C2-C3-C4-O5 -73°; C3-C4-O5-H13 96°; C3-C4-C6-O7 -81°; C4-C6-O7-H15 70°; C4-C6-C8-Br9 58°; hydrogen bond O5-H···O7 2.09 Å | 0.044 |
| 5 | C2-C3-C4-O5 -58°; C3-C4-O5-H13 -64°; C3-C4-C6-O7 57°; C4-C6-O7-H15 81°; C4-C6-C8-Br9 -67° | 0.077 |

17
N#CC[C@@H](O)[C@@H](O)CBr conformer 1, 0.000 eV
N 1.9095 -2.1046 2.6778
C 1.1005 -1.8899 1.8798
C 0.1396 -1.5211 0.8430
C 0.3744 -0.0688 0.4208
O 1.6873 0.1266 -0.0604
C -0.5616 0.3045 -0.7185
O -1.8693 0.0704 -0.2432
C -0.3479 1.7499 -1.1122
Br -1.5717 2.2250 -2.5497
H 0.2780 -2.1775 -0.0160
H -0.8752 -1.6424 1.2152
H 0.1657 0.5863 1.2729
H 2.3086 -0.0685 0.6468
H -0.3332 -0.3368 -1.5770
H -2.4838 0.4082 -0.9030
H -0.5750 2.4212 -0.2892
H 0.6543 1.9176 -1.4869

17
N#CC[C@@H](O)[C@@H](O)CBr conformer 2, 0.003 eV
N -2.2206 3.0734 0.6285
C -1.4020 2.2964 0.8806
C -0.3695 1.2851 1.0924
C -0.3159 0.3408 -0.1098
O -0.0075 1.0382 -1.2991
C 0.7918 -0.6874 0.0854
O 0.6155 -1.3926 1.2932
C 0.9522 -1.6095 -1.1049
Br -0.5981 -2.7781 -1.2994
H 0.5928 1.7842 1.2075
H -0.5794 0.7248 2.0010
H -1.2744 -0.1797 -0.2019
H -0.7179 1.6567 -1.4898
H 1.7355 -0.1424 0.1809
H -0.0356 -2.0849 1.1315
H 1.0345 -1.0520 -2.0301
H 1.7986 -2.2730 -0.9659

17
N#CC[C@@H](O)[C@@H](O)CBr conformer 3, 0.020 eV
N -2.4030 2.2440 -0.0502
C -1.2741 2.0321 0.0800
C 0.1455 1.7227 0.2318
C 0.5716 0.5406 -0.6298
O 1.9282 0.3159 -0.3199
C -0.2513 -0.7297 -0.4112
O 0.3946 -1.6904 -1.2261
C -0.2752 -1.1482 1.0450
Br -1.1553 -2.8740 1.2296
H 0.7349 2.5923 -0.0516
H 0.3587 1.5130 1.2793
H 0.4573 0.8062 -1.6853
H 2.1803 -0.4904 -0.7820
H -1.2750 -0.5564 -0.7548
H -0.0069 -2.5477 -1.0516
H 0.7261 -1.2691 1.4452
H -0.8563 -0.4609 1.6517

17
N#CC[C@@H](O)[C@@H](O)CBr conformer 4, 0.044 eV
N 1.5606 -2.1081 1.0577
C 1.2571 -1.0008 1.2010
C 0.8008 0.3847 1.2871
C 0.4495 0.9716 -0.0898
O 1.6155 1.2198 -0.8349
C -0.5117 0.1181 -0.9317
O 0.1862 -0.9327 -1.5855
C -1.6961 -0.4589 -0.1818
Br -2.7688 0.9398 0.6365
H -0.0633 0.4270 1.9509
H 1.5942 0.9914 1.7191
H -0.0254 1.9328 0.1022
H 1.7442 0.4569 -1.4110
H -0.8756 0.7551 -1.7372
H 0.4756 -1.5831 -0.9352
H -2.3494 -0.9861 -0.8677
H -1.3934 -1.1276 0.6201

### N#CC[C@@H](O)[C@H](O)CBr

| conformer | shape | energy above the lowest (eV) |
| --- | --- | --- |
| 1 | C2-C3-C4-O5 173°; C3-C4-O5-H13 78°; C3-C4-C6-O7 -67°; C4-C6-O7-H15 -171°; C4-C6-C8-Br9 176°; hydrogen bond O5-H···O7 2.19 Å | 0.000 |
| 2 | C2-C3-C4-O5 56°; C3-C4-O5-H13 -61°; C3-C4-C6-O7 -65°; C4-C6-O7-H15 -48°; C4-C6-C8-Br9 -67°; hydrogen bond O7-H···O5 2.20 Å | 0.027 |
| 3 | C2-C3-C4-O5 -74°; C3-C4-O5-H13 167°; C3-C4-C6-O7 -179°; C4-C6-O7-H15 -77°; C4-C6-C8-Br9 61°; hydrogen bond O5-H···O7 2.26 Å | 0.054 |
| 4 | C2-C3-C4-O5 164°; C3-C4-O5-H13 167°; C3-C4-C6-O7 -172°; C4-C6-O7-H15 -179°; C4-C6-C8-Br9 176°; hydrogen bond O5-H···O7 2.12 Å | 0.057 |
| 5 | C2-C3-C4-O5 174°; C3-C4-O5-H13 -170°; C3-C4-C6-O7 -74°; C4-C6-O7-H15 -39°; C4-C6-C8-Br9 58°; hydrogen bond O7-H···O5 2.15 Å | 0.064 |

17
N#CC[C@@H](O)[C@H](O)CBr conformer 1, 0.000 eV
N -2.8997 -1.6436 0.8473
C -2.4049 -0.8931 0.1204
C -1.7178 0.0266 -0.7828
C -0.2049 -0.2281 -0.8061
O 0.3948 0.5670 -1.8019
C 0.4276 0.0500 0.5555
O 0.2966 1.4479 0.7436
C 1.8761 -0.3885 0.5551
Br 2.7209 0.0906 2.2413
H -1.9092 1.0509 -0.4652
H -2.1076 -0.1011 -1.7908
H -0.0240 -1.2677 -1.0807
H 0.4642 1.4558 -1.4354
H -0.1176 -0.4975 1.3300
H 0.8000 1.6916 1.5270
H 2.4437 0.1062 -0.2255
H 1.9618 -1.4671 0.4682

17
N#CC[C@@H](O)[C@H](O)CBr conformer 2, 0.027 eV
N 0.8835 -3.6785 -0.3592
C 0.6461 -2.6176 -0.7532
C 0.3449 -1.2405 -1.1354
C -0.1158 -0.4499 0.0917
O 0.8541 -0.4956 1.1247
C -0.2650 1.0253 -0.2548
O 0.9935 1.5750 -0.5924
C -0.8628 1.8342 0.8837
Br -2.7123 1.3378 1.2085
H -0.4348 -1.2393 -1.8966
H 1.2385 -0.7790 -1.5532
H -1.0723 -0.8427 0.4425
H 0.9839 -1.4078 1.3981
H -0.8976 1.1256 -1.1371
H 1.6091 1.2966 0.0948
H -0.8670 2.8868 0.6258
H -0.3259 1.6695 1.8122

17
N#CC[C@@H](O)[C@H](O)CBr conformer 3, 0.054 eV
N 0.3796 -0.5921 3.0711
C -0.3707 -0.4037 2.2122
C -1.2739 -0.2009 1.0789
C -0.6504 0.6497 -0.0214
O -0.6336 1.9818 0.4402
C 0.7665 0.2324 -0.4036
O 1.2474 1.1126 -1.4041
C 0.9323 -1.2178 -0.7983
Br -0.1437 -1.6650 -2.3640
H -2.1758 0.2991 1.4276
H -1.5614 -1.1753 0.6843
H -1.2904 0.5591 -0.9055
H -0.0553 2.4738 -0.1520
H 1.4078 0.3983 0.4660
H 0.8327 0.8614 -2.2372
H 0.6295 -1.8985 -0.0092
H 1.9593 -1.4151 -1.0850

17
N#CC[C@@H](O)[C@H](O)CBr conformer 4, 0.057 eV
N -1.9692 -2.4364 -0.7412
C -1.8858 -1.3039 -0.5251
C -1.7456 0.1252 -0.2580
C -0.3619 0.6696 -0.5998
O -0.5251 2.0692 -0.6543
C 0.7163 0.3336 0.4284
O 1.8395 1.0835 0.0003
C 1.0361 -1.1445 0.4988
Br 2.5022 -1.4325 1.7489
H -1.9841 0.3258 0.7866
H -2.4692 0.6643 -0.8674
H -0.0428 0.2811 -1.5733
H 0.3602 2.4470 -0.6688
H 0.3782 0.6853 1.4094
H 2.5679 0.9003 0.6016
H 1.3728 -1.5292 -0.4591
H 0.2104 -1.7385 0.8729

### N#CC[C@@H](O)[C@H](O)CC(N)=O

| conformer | shape | energy above the lowest (eV) |
| --- | --- | --- |
| 1 | C2-C3-C4-O5 171°; C3-C4-O5-H15 81°; C3-C4-C6-O7 -68°; C4-C6-O7-H17 -168°; C4-C6-C8-C9 176°; hydrogen bond O5-H···O7 2.13 Å; hydrogen bond O7-H···O11 1.86 Å | 0.000 |
| 2 | C2-C3-C4-O5 173°; C3-C4-O5-H15 -175°; C3-C4-C6-O7 -75°; C4-C6-O7-H17 -30°; C4-C6-C8-C9 69°; hydrogen bond O5-H···O11 1.76 Å; hydrogen bond O7-H···O5 2.08 Å | 0.027 |
| 3 | C2-C3-C4-O5 60°; C3-C4-O5-H15 74°; C3-C4-C6-O7 -65°; C4-C6-O7-H17 -173°; C4-C6-C8-C9 176°; hydrogen bond O5-H···O7 2.24 Å; hydrogen bond O7-H···O11 1.89 Å | 0.063 |
| 4 | C2-C3-C4-O5 61°; C3-C4-O5-H15 -67°; C3-C4-C6-O7 56°; C4-C6-O7-H17 -179°; C4-C6-C8-C9 -175°; hydrogen bond O7-H···O11 1.94 Å | 0.086 |
| 5 | C2-C3-C4-O5 177°; C3-C4-O5-H15 -158°; C3-C4-C6-O7 -53°; C4-C6-O7-H17 -53°; C4-C6-C8-C9 -41°; hydrogen bond O5-H···O11 2.00 Å | 0.097 |

### N#CC[C@@H](O)[C@@H](O)COC(F)(F)F

| conformer | shape | energy above the lowest (eV) |
| --- | --- | --- |
| 1 | C2-C3-C4-O5 59°; C3-C4-O5-H17 -61°; C3-C4-C6-O7 58°; C4-C6-O7-H19 172°; C4-C6-C8-O9 -173° | 0.000 |
| 2 | C2-C3-C4-O5 162°; C3-C4-O5-H17 81°; C3-C4-C6-O7 -63°; C4-C6-O7-H19 -175°; C4-C6-C8-O9 175°; hydrogen bond O5-H···O7 2.19 Å | 0.015 |
| 3 | C2-C3-C4-O5 -180°; C3-C4-O5-H17 66°; C3-C4-C6-O7 -173°; C4-C6-O7-H19 34°; C4-C6-C8-O9 -50°; hydrogen bond O5-H···O9 2.07 Å; hydrogen bond O7-H···O5 2.16 Å | 0.018 |
| 4 | C2-C3-C4-O5 -55°; C3-C4-O5-H17 177°; C3-C4-C6-O7 177°; C4-C6-O7-H19 169°; C4-C6-C8-O9 -172°; hydrogen bond O7-H···O9 2.18 Å | 0.048 |
| 5 | C2-C3-C4-O5 179°; C3-C4-O5-H17 180°; C3-C4-C6-O7 -177°; C4-C6-O7-H19 -165°; C4-C6-C8-O9 75° | 0.084 |

### N#CC[C@@H](O)[C@H](O)COC(F)(F)F

| conformer | shape | energy above the lowest (eV) |
| --- | --- | --- |
| 1 | C2-C3-C4-O5 174°; C3-C4-O5-H17 -174°; C3-C4-C6-O7 -70°; C4-C6-O7-H19 -40°; C4-C6-C8-O9 54°; hydrogen bond O5-H···O9 2.09 Å; hydrogen bond O7-H···O5 2.19 Å | 0.000 |
| 2 | C2-C3-C4-O5 56°; C3-C4-O5-H17 -61°; C3-C4-C6-O7 -65°; C4-C6-O7-H19 -47°; C4-C6-C8-O9 -63°; hydrogen bond O7-H···O5 2.20 Å | 0.004 |
| 3 | C2-C3-C4-O5 56°; C3-C4-O5-H17 -60°; C3-C4-C6-O7 -66°; C4-C6-O7-H19 -46°; C4-C6-C8-O9 -59°; hydrogen bond O7-H···O5 2.18 Å | 0.023 |
| 4 | C2-C3-C4-O5 -73°; C3-C4-O5-H17 92°; C3-C4-C6-O7 -84°; C4-C6-O7-H19 78°; C4-C6-C8-O9 -61°; hydrogen bond O5-H···O7 2.09 Å | 0.035 |
| 5 | C2-C3-C4-O5 165°; C3-C4-O5-H17 168°; C3-C4-C6-O7 -172°; C4-C6-O7-H19 -178°; C4-C6-C8-O9 175°; hydrogen bond O5-H···O7 2.12 Å | 0.043 |